Computed reaction enthalpies from bond strengths (gas phase, 298.15 K, bond dissociation enthalpies in kcal/mol, ±0.5 kcal/mol):

CC(=O)c1nc(C(F)(F)F)c[nH]1 + chloromethane, CCl → methane, C + O=C(CCl)c1nc(C(F)(F)F)c[nH]1
Broken: H-C in CC(=O)c1nc(C(F)(F)F)c[nH]1 95.7, C-Cl in chloromethane, CCl 83.6
Formed: H-C in methane, C 104.7, C-Cl in O=C(CCl)c1nc(C(F)(F)F)c[nH]1 73.7
ΔH = 179.3 - 178.4 = 0.9 kcal/mol

CCCC(=O)CF + hydrogen peroxide, OO → 1-propanol, CCCO + O=C(O)CF
Broken: C-C in CCCC(=O)CF 85.7, O-O in hydrogen peroxide, OO 50.1
Formed: C-O in 1-propanol, CCCO 94.0, C-O in O=C(O)CF 108.6
ΔH = 135.8 - 202.6 = -66.8 kcal/mol